# Reaction energies (calculated, isolated molecules, 298.15 K, machine-learned potential, ±0.6 kcal/mol)

| reaction | type | reaction enthalpy (kcal/mol) |
| --- | --- | --- |
| NNc1cnsn1 + ClCl -> NNc1nsnc1Cl + Cl | chlorination of the aromatic ring | -28.8 |
| NNc1cnsn1 + O[N+](=O)[O-] -> NNc1nsnc1[N+](=O)[O-] + O | nitration of the aromatic ring with nitric acid | -26.2 |